Computed conformers (gas phase, atoms numbered as in the SMILES, hydrogens last, machine-learned potential, ±0.4 kJ/mol)

CC(=O)COCSC(=O)c1nnsn1

conformer,shape,energy above the lowest (kJ/mol)
1,C1-C2-C4-O5 171°; C2-C4-O5-C6 -66°; C4-O5-C6-S7 -75°; O5-C6-S7-C8 97°; C6-S7-C8-O9 -4°,0.00
2,C1-C2-C4-O5 172°; C2-C4-O5-C6 69°; C4-O5-C6-S7 129°; O5-C6-S7-C8 -77°; C6-S7-C8-O9 -1°,7.88
3,C1-C2-C4-O5 -6°; C2-C4-O5-C6 -77°; C4-O5-C6-S7 -62°; O5-C6-S7-C8 99°; C6-S7-C8-O9 -1°,8.69
4,C1-C2-C4-O5 0°; C2-C4-O5-C6 176°; C4-O5-C6-S7 76°; O5-C6-S7-C8 -171°; C6-S7-C8-O9 -1°,14.91

FC(F)(F)[C@H]1C[C@@H]2CCCSCC[C@H]2O1

conformer,shape,energy above the lowest (kJ/mol)
1,F1-C2-C5-C6 -53°,0.00
2,F1-C2-C5-C6 65°,2.83
3,F1-C2-C5-C6 -52°,4.12
4,F1-C2-C5-C6 -178°,5.06

C/N=C(/CCCl)C(N)=O

conformer,shape,energy above the lowest (kJ/mol)
1,N2-C3-C4-C5 56°; C3-C4-C5-Cl6 67°; N2-C3-C7-N8 -110°; C3-C7-N8-H17 -2°,0.00
2,N2-C3-C4-C5 129°; C3-C4-C5-Cl6 -59°; N2-C3-C7-N8 -81°; C3-C7-N8-H17 -175°,0.01
3,N2-C3-C4-C5 1°; C3-C4-C5-Cl6 -180°; N2-C3-C7-N8 73°; C3-C7-N8-H17 -4°,4.76
4,N2-C3-C4-C5 -100°; C3-C4-C5-Cl6 179°; N2-C3-C7-N8 -75°; C3-C7-N8-H17 6°,6.60
5,N2-C3-C4-C5 117°; C3-C4-C5-Cl6 179°; N2-C3-C7-N8 -69°; C3-C7-N8-H17 11°,10.01

C/N=C(\CCCl)C(N)=O

conformer,shape,energy above the lowest (kJ/mol)
1,N2-C3-C4-C5 -104°; C3-C4-C5-Cl6 66°; N2-C3-C7-N8 2°; C3-C7-N8-H17 180°,0.00
2,N2-C3-C4-C5 92°; C3-C4-C5-Cl6 -178°; N2-C3-C7-N8 7°; C3-C7-N8-H17 -6°,4.44
3,N2-C3-C4-C5 -99°; C3-C4-C5-Cl6 178°; N2-C3-C7-N8 -5°; C3-C7-N8-H17 2°,4.80
4,N2-C3-C4-C5 -71°; C3-C4-C5-Cl6 -56°; N2-C3-C7-N8 10°; C3-C7-N8-H17 -6°,10.01

COc1ccc([C@H](N)CC2CC2)cc1

conformer,shape,energy above the lowest (kJ/mol)
1,C1-O2-C3-C4 0°; C5-C6-C7-N8 46°; C6-C7-N8-H21 177°; C6-C7-C9-C10 -61°; C7-C9-C10-C11 -152°,0.00
2,C1-O2-C3-C4 1°; C5-C6-C7-N8 -136°; C6-C7-N8-H21 177°; C6-C7-C9-C10 -64°; C7-C9-C10-C11 87°,0.15
3,C1-O2-C3-C4 -180°; C5-C6-C7-N8 47°; C6-C7-N8-H21 55°; C6-C7-C9-C10 -179°; C7-C9-C10-C11 79°,1.07
4,C1-O2-C3-C4 -1°; C5-C6-C7-N8 -120°; C6-C7-N8-H21 -65°; C6-C7-C9-C10 -58°; C7-C9-C10-C11 -152°,2.54
5,C1-O2-C3-C4 1°; C5-C6-C7-N8 -148°; C6-C7-N8-H21 49°; C6-C7-C9-C10 63°; C7-C9-C10-C11 87°,4.37

C=Cc1cnc(C(=O)O)n1C

conformer,shape,energy above the lowest (kJ/mol)
1,C1-C2-C3-C4 -18°; N5-C6-C7-O8 -180°; C6-C7-O9-H16 0°; hydrogen bond O9-H···N5 2.04 Å,0.00
2,C1-C2-C3-C4 -177°; N5-C6-C7-O8 179°; C6-C7-O9-H16 0°; hydrogen bond O9-H···N5 2.03 Å,2.01
3,C1-C2-C3-C4 -27°; N5-C6-C7-O8 -174°; C6-C7-O9-H16 -179°,16.91
4,C1-C2-C3-C4 156°; N5-C6-C7-O8 -171°; C6-C7-O9-H16 -179°,19.03
5,C1-C2-C3-C4 -31°; N5-C6-C7-O8 4°; C6-C7-O9-H16 179°,30.19